Reaction enthalpies from bond strengths (calculated, gas phase, 298.15 K, bond dissociation enthalpies in kcal/mol, machine-learned potential, ±0.6 kcal/mol):

CN(C)CNc1cccc(S)c1 + S -> Sc1cccc(S)c1 + CN(C)CN; broken C-N in CN(C)CNc1cccc(S)c1 101.5, S-H in S 90.9; formed C-S in Sc1cccc(S)c1 87.5, N-H in CN(C)CN 100.5; ΔH 192.4 - 188.0 = 4.4 kcal/mol

CC(=O)C1CN(C(C)C)CCO1 + F -> CC(C)N1CCOC(F)C1 + CC=O; broken C-C in CC(=O)C1CN(C(C)C)CCO1 81.3, F-H in F 136.3; formed C-F in CC(C)N1CCOC(F)C1 117.7, C-H in CC=O 89.1; ΔH 217.6 - 206.8 = 10.8 kcal/mol

CC=NOC(=O)CCCO + S -> OCCCS + CC=NOC=O; broken C-C in CC=NOC(=O)CCCO 92.5, S-H in S 90.9; formed C-S in OCCCS 75.0, C-H in CC=NOC=O 98.4; ΔH 183.4 - 173.4 = 10.0 kcal/mol